## Bonds broken and formed (computed, gas phase, 298.15 K, bond dissociation enthalpies in kJ/mol, ±2 kJ/mol)

CC(=O)C1CCCC(Br)O1 + CCl → CC1CCCC(Br)O1 + CC(=O)Cl
Broken: C-C in CC(=O)C1CCCC(Br)O1 341.3, C-Cl in CCl 349.7
Formed: C-C in CC1CCCC(Br)O1 379.1, C-Cl in CC(=O)Cl 352.4
ΔH = 691.0 - 731.5 = -40.5 kJ/mol

C=CC=CC(F)(F)F + Cl → C=CC=CC(F)(F)Cl + F
Broken: C-F in C=CC=CC(F)(F)F 461.6, Cl-H in Cl 431.1
Formed: C-Cl in C=CC=CC(F)(F)Cl 289.9, F-H in F 570.3
ΔH = 892.7 - 860.2 = 32.5 kJ/mol

NC(=O)c1c[nH]c(-c2ccccc2)n1 + F → NF + O=Cc1c[nH]c(-c2ccccc2)n1
Broken: N-C in NC(=O)c1c[nH]c(-c2ccccc2)n1 431.4, F-H in F 570.3
Formed: N-F in NF 291.8, C-H in O=Cc1c[nH]c(-c2ccccc2)n1 385.9
ΔH = 1001.7 - 677.7 = 324.0 kJ/mol